Conformers (computed, isolated molecules, atoms numbered as in the SMILES, hydrogens last, ±0.4 kJ/mol)

**CS(=O)(=O)CC(=O)SCCCO**

conformer: shape | relative energy (kJ/mol)
1: C1-S2-C5-C6 72°; S2-C5-C6-O7 -73°; C5-C6-S8-C9 -172°; C6-S8-C9-C10 72°; S8-C9-C10-C11 55° | 0.0
2: C1-S2-C5-C6 -83°; S2-C5-C6-O7 -91°; C5-C6-S8-C9 -175°; C6-S8-C9-C10 92°; S8-C9-C10-C11 -70°; hydrogen bond O12-H···O7 2.03 Å | 2.3
3: C1-S2-C5-C6 71°; S2-C5-C6-O7 -67°; C5-C6-S8-C9 -177°; C6-S8-C9-C10 78°; S8-C9-C10-C11 -174° | 4.8
4: C1-S2-C5-C6 -69°; S2-C5-C6-O7 68°; C5-C6-S8-C9 -180°; C6-S8-C9-C10 79°; S8-C9-C10-C11 -177° | 9.6
5: C1-S2-C5-C6 -68°; S2-C5-C6-O7 68°; C5-C6-S8-C9 -179°; C6-S8-C9-C10 80°; S8-C9-C10-C11 -179° | 11.0

**CC(=O)N[C@](N)(C#N)CCl**

1: C1-C2-N4-C5 -171°; C2-N4-C5-N6 -60°; N4-C5-N6-H15 53°; N4-C5-C9-Cl10 52°; hydrogen bond N6-H···O3 2.19 Å | 0.0
2: C1-C2-N4-C5 170°; C2-N4-C5-N6 61°; N4-C5-N6-H15 -174°; N4-C5-C9-Cl10 58°; hydrogen bond N6-H···O3 2.10 Å | 2.6
3: C1-C2-N4-C5 -173°; C2-N4-C5-N6 176°; N4-C5-N6-H15 -158°; N4-C5-C9-Cl10 -63° | 5.1
4: C1-C2-N4-C5 177°; C2-N4-C5-N6 177°; N4-C5-N6-H15 -77°; N4-C5-C9-Cl10 -178° | 5.2
5: C1-C2-N4-C5 -180°; C2-N4-C5-N6 -59°; N4-C5-N6-H15 63°; N4-C5-C9-Cl10 57°; hydrogen bond N6-H···O3 2.19 Å | 8.2